# Conformers (calculated, isolated molecules, atoms numbered as in the SMILES, hydrogens last, from a machine-learned potential, ±0.004 eV)

## C=COC[P@](C)[C@H]1CN[C@@H](C(=O)O[C@@H]2CC[C@@H](CN)CC2)[C@H]1C#N

| conformer | shape | relative energy (eV) |
| --- | --- | --- |
| 1 | C1-C2-O3-C4 5°; C2-O3-C4-P5 -104°; O3-C4-P5-C6 56°; C4-P5-C7-C8 -174°; N9-C10-C11-O12 3°; O13 on C14 equatorial; C18 on C17 equatorial; hydrogen bond N9-H···O12 2.21 Å | 0.000 |
| 2 | C1-C2-O3-C4 -1°; C2-O3-C4-P5 -178°; O3-C4-P5-C6 50°; C4-P5-C7-C8 75°; N9-C10-C11-O12 23°; O13 on C14 equatorial; C18 on C17 equatorial; hydrogen bond N9-H···O12 2.22 Å | 0.037 |
| 3 | C1-C2-O3-C4 165°; C2-O3-C4-P5 173°; O3-C4-P5-C6 56°; C4-P5-C7-C8 169°; N9-C10-C11-O12 -145°; O13 on C14 equatorial; C18 on C17 equatorial | 0.088 |
| 4 | C1-C2-O3-C4 0°; C2-O3-C4-P5 178°; O3-C4-P5-C6 -90°; C4-P5-C7-C8 -72°; N9-C10-C11-O12 1°; O13 on C14 axial; C18 on C17 axial; hydrogen bond N9-H···O12 2.22 Å | 0.139 |

## C=COC[P@](C)[C@H]1CN[C@@H](C(=O)O[C@@H]2CC[C@@H](CN)CC2)[C@@H]1C#N

| conformer | shape | relative energy (eV) |
| --- | --- | --- |
| 1 | C1-C2-O3-C4 0°; C2-O3-C4-P5 171°; O3-C4-P5-C6 175°; C4-P5-C7-C8 -70°; N9-C10-C11-O12 -117°; O13 on C14 equatorial; C18 on C17 equatorial | 0.000 |
| 2 | C1-C2-O3-C4 174°; C2-O3-C4-P5 174°; O3-C4-P5-C6 49°; C4-P5-C7-C8 60°; N9-C10-C11-O12 139°; O13 on C14 equatorial; C18 on C17 equatorial | 0.083 |
| 3 | C1-C2-O3-C4 0°; C2-O3-C4-P5 179°; O3-C4-P5-C6 167°; C4-P5-C7-C8 41°; N9-C10-C11-O12 17°; O13 on C14 equatorial; C18 on C17 equatorial; hydrogen bond N9-H···O12 2.23 Å | 0.083 |
| 4 | C1-C2-O3-C4 -165°; C2-O3-C4-P5 -170°; O3-C4-P5-C6 -70°; C4-P5-C7-C8 165°; N9-C10-C11-O12 -2°; O13 on C14 equatorial; C18 on C17 equatorial | 0.091 |
| 5 | C1-C2-O3-C4 4°; C2-O3-C4-P5 176°; O3-C4-P5-C6 55°; C4-P5-C7-C8 -55°; N9-C10-C11-O12 23° | 0.155 |

## CO[C@H](S)NC(=O)c1ccccc1

| conformer | shape | relative energy (eV) |
| --- | --- | --- |
| 1 | C1-O2-C3-S4 -168°; O2-C3-S4-H18 -179°; O2-C3-N5-C6 -106°; C3-N5-C6-O7 1°; N5-C6-C8-C9 -158° | 0.000 |
| 2 | C1-O2-C3-S4 -170°; O2-C3-S4-H18 41°; O2-C3-N5-C6 -110°; C3-N5-C6-O7 -2°; N5-C6-C8-C9 158° | 0.005 |
| 3 | C1-O2-C3-S4 -169°; O2-C3-S4-H18 179°; O2-C3-N5-C6 -109°; C3-N5-C6-O7 1°; N5-C6-C8-C9 -3° | 0.012 |
| 4 | C1-O2-C3-S4 -75°; O2-C3-S4-H18 173°; O2-C3-N5-C6 -166°; C3-N5-C6-O7 5°; N5-C6-C8-C9 25° | 0.014 |
| 5 | C1-O2-C3-S4 69°; O2-C3-S4-H18 44°; O2-C3-N5-C6 -88°; C3-N5-C6-O7 -2°; N5-C6-C8-C9 -157° | 0.050 |